Reaction enthalpies from bond strengths (computed, isolated molecules, 298.15 K, bond dissociation enthalpies in kJ/mol, from a machine-learned potential, ±3 kJ/mol):

CC(C)c1cc2ccc(S(C)(=O)=O)cc2o1 + [H][H] → CCC + CS(=O)(=O)c1ccc2ccoc2c1
Broken: C-C in CC(C)c1cc2ccc(S(C)(=O)=O)cc2o1 469.0, H-H in [H][H] 435.4
Formed: C-H in CCC 411.8, C-H in CS(=O)(=O)c1ccc2ccoc2c1 501.2
ΔH = 904.4 - 913.0 = -8.6 kJ/mol

CC(C)c1cc2ccc([N+](=O)[O-])cc2o1 + ClCl → CC(C)Cl + O=[N+]([O-])c1ccc2cc(Cl)oc2c1
Broken: C-C in CC(C)c1cc2ccc([N+](=O)[O-])cc2o1 468.8, Cl-Cl in ClCl 242.0
Formed: C-Cl in CC(C)Cl 356.8, C-Cl in O=[N+]([O-])c1ccc2cc(Cl)oc2c1 423.5
ΔH = 710.8 - 780.3 = -69.5 kJ/mol

CC(C)c1ccc2cc(Br)oc2c1 + O → Oc1ccc2cc(Br)oc2c1 + CCC
Broken: C-C in CC(C)c1ccc2cc(Br)oc2c1 423.4, O-H in O 496.4
Formed: C-O in Oc1ccc2cc(Br)oc2c1 464.6, C-H in CCC 411.8
ΔH = 919.8 - 876.4 = 43.4 kJ/mol